## Bond strengths, calculated (isolated molecules, 298.15 K, machine-learned potential, ±3 kJ/mol)

### CS(=O)(=O)c1ccnc(O)c1

| bond | radicals formed | bond dissociation enthalpy (kJ/mol) |
| --- | --- | --- |
| C-H | CS(=O)(=O)c1[c]cnc(O)c1 + [H] | 487.2 |
| C-H | CS(=O)(=O)c1[c]c(O)ncc1 + [H] | 486.7 |
| C-O | CS(=O)(=O)c1c[c]ncc1 + [OH] | 482.7 |
| C-H | CS(=O)(=O)c1c[c]nc(O)c1 + [H] | 456.4 |
| C-H | [CH2]S(=O)(=O)c1ccnc(O)c1 + [H] | 437.5 |
| O-H | CS(=O)(=O)c1ccnc([O])c1 + [H] | 413.3 |
| C-S | C[S](=O)=O + Oc1c[c]ccn1 | 336.1 |
| C-S | [CH3] + O=[S](=O)c1ccnc(O)c1 | 302.3 |

### COc1cccc2c(C(F)F)c3cnncc3cc12

| bond | radicals formed | bond dissociation enthalpy (kJ/mol) |
| --- | --- | --- |
| C-H | COc1cccc2c(C(F)F)c3cnncc3[c]c12 + [H] | 480.5 |
| C-H | COc1[c]ccc2c(C(F)F)c3cnncc3cc12 + [H] | 474.1 |
| C-H | COc1c[c]cc2c(C(F)F)c3cnncc3cc12 + [H] | 471.1 |
| C-H | COc1cc[c]c2c(C(F)F)c3cnncc3cc12 + [H] | 467.6 |
| C-H | COc1cccc2c(C(F)F)c3cnn[c]c3cc12 + [H] | 447.3 |
| C-O | C[O] + FC(F)c1c2ccc[c]c2cc2cnncc12 | 434.0 |
| C-H | COc1cccc2c(C(F)F)c3[c]nncc3cc12 + [H] | 432.9 |
| C-C | COc1cccc2[c]c3cnncc3cc12 + F[CH]F | 429.4 |
| C-F | COc1cccc2c([CH]F)c3cnncc3cc12 + [F] | 427.7 |
| C-H | [CH2]Oc1cccc2c(C(F)F)c3cnncc3cc12 + [H] | 414.1 |
| C-H | COc1cccc2c([C](F)F)c3cnncc3cc12 + [H] | 370.7 |
| C-O | [CH3] + [O]c1cccc2c(C(F)F)c3cnncc3cc12 | 248.2 |